**Isomers, calculated (isolated molecules, 298.15 K)**

**C15H22N6O3 (±0.3 kcal/mol)**

{"isomer": "CC[C@@H](C[C@H]1N[C@@H](Oc2nnno2)CN1CCO)c1ccccn1", "relative_enthalpy_kcal_per_mol": 2.5}
{"isomer": "CC[C@@H](C[C@@H]1N[C@@H](Oc2nnno2)CN1CCO)c1ccccn1", "relative_enthalpy_kcal_per_mol": 1.7}
{"isomer": "CC[C@@H](C[C@@H]1N[C@H](Oc2nnno2)CN1CCO)c1ccccn1", "relative_enthalpy_kcal_per_mol": 0.9}
{"isomer": "CC[C@@H](C[C@H]1N[C@H](Oc2nnno2)CN1CCO)c1ccccn1", "relative_enthalpy_kcal_per_mol": 0.0}

**C10H21N3O2 (±0.2 kcal/mol)**

{"isomer": "CN[C@@]12NCCC[C@@H]1[C@@H](CCO)OCN2", "relative_enthalpy_kcal_per_mol": 2.9}
{"isomer": "CN[C@@]12NCCC[C@H]1[C@@H](CCO)OCN2", "relative_enthalpy_kcal_per_mol": 2.9}
{"isomer": "CN[C@@]12NCCC[C@H]1[C@H](CCO)OCN2", "relative_enthalpy_kcal_per_mol": 1.4}
{"isomer": "CN[C@@]12NCCC[C@@H]1[C@H](CCO)OCN2", "relative_enthalpy_kcal_per_mol": 0.0}

**C9H10O4 (±0.2 kcal/mol)**

{"isomer": "C#CCCOC(=O)/C=C\\CC(=O)O", "relative_enthalpy_kcal_per_mol": 0.5}
{"isomer": "C#CCCOC(=O)/C=C/CC(=O)O", "relative_enthalpy_kcal_per_mol": 0.0}

**C6H6N2O4 (±0.5 kcal/mol)**

{"isomer": "CC(=O)Nc1cocc1[N+](=O)[O-]", "relative_enthalpy_kcal_per_mol": 75.1}
{"isomer": "O=C(O)Cc1ccc([N+](=O)[O-])[nH]1", "relative_enthalpy_kcal_per_mol": 56.3}
{"isomer": "COC(=O)c1cc(C(=O)O)n[nH]1", "relative_enthalpy_kcal_per_mol": 0.0}

**C9H18 (±0.19 kcal/mol)**

{"isomer": "CC/C(C)=C/C(C)(C)C", "relative_enthalpy_kcal_per_mol": 0.0}
{"isomer": "CC/C(C)=C\\C(C)(C)C", "relative_enthalpy_kcal_per_mol": 0.0}

**C11H6N8OS2 (±0.3 kcal/mol)**

{"isomer": "CC(=O)N/C(=N\\c1c(C#N)ncc2nsnc12)c1ncsn1", "relative_enthalpy_kcal_per_mol": 1.7}
{"isomer": "CC(=O)N/C(=N/c1c(C#N)ncc2nsnc12)c1ncsn1", "relative_enthalpy_kcal_per_mol": 0.0}

**C6H11FO (±0.18 kcal/mol)**

{"isomer": "COC/C(C)=C\\CF", "relative_enthalpy_kcal_per_mol": 0.5}
{"isomer": "COC/C(C)=C/CF", "relative_enthalpy_kcal_per_mol": 0.0}

**C7H14N2 (±0.19 kcal/mol)**

{"isomer": "C=CC/N=C\\CN(C)C", "relative_enthalpy_kcal_per_mol": 3.6}
{"isomer": "C=CC/N=C/CN(C)C", "relative_enthalpy_kcal_per_mol": 0.0}